Vibrations, computed (isolated molecules, harmonic)

C[C@H](NN)O[C@@H](N)C(=O)Nc1cnncn1, C7H13N7O2:

Vibrational wavenumbers, cm⁻¹: 14, 38, 51, 58, 76, 124, 146, 174, 186, 210, 225, 240, 267, 321, 331, 353, 370, 379, 431, 500, 517, 551, 570, 627, 673, 692, 751, 803, 813, 845, 886, 892, 916, 936, 938, 982, 990, 996, 1008, 1056, 1062, 1108, 1125, 1162, 1165, 1184, 1213, 1264, 1268, 1283, 1307, 1329, 1351, 1359, 1373, 1399, 1419, 1442, 1483, 1495, 1497, 1527, 1536, 1586, 1626, 1662, 1672, 1778, 2998, 3039, 3048, 3129, 3153, 3202, 3253, 3398, 3481, 3500, 3513, 3579, 3582
Zero-point energy: 613.0 kJ/mol
Entropy at 298.15 K (vibrations below 60 cm^-1 counted as 60): 532.8 J/(mol K)
Rotational constants (GHz): 0.979, 0.302, 0.235

C[C@H](NN)Oc1cnc2c(CN)cc(NN)cc2c1, C12H18N6O:

Vibrational wavenumbers, cm⁻¹: 29, 45, 75, 83, 98, 104, 122, 162, 173, 192, 217, 221, 241, 274, 292, 298, 320, 345, 361, 367, 383, 394, 449, 469, 484, 533, 540, 554, 589, 615, 628, 653, 672, 712, 748, 806, 809, 830, 833, 877, 879, 884, 885, 925, 928, 931, 967, 986, 1019, 1026, 1058, 1090, 1101, 1123, 1162, 1164, 1180, 1202, 1232, 1244, 1266, 1272, 1305, 1322, 1329, 1332, 1363, 1374, 1384, 1398, 1418, 1423, 1441, 1459, 1484, 1494, 1499, 1505, 1522, 1526, 1543, 1632, 1649, 1654, 1669, 1673, 1694, 3002, 3051, 3083, 3089, 3132, 3147, 3161, 3165, 3186, 3201, 3443, 3465, 3479, 3491, 3557, 3578, 3596, 3602
Zero-point energy: 817.3 kJ/mol
Entropy at 298.15 K (vibrations below 60 cm^-1 counted as 60): 573.3 J/(mol K)
Rotational constants (GHz): 0.554, 0.202, 0.158

C[C@H](NNC(=O)N[C@]12CCO[C@H]1N2)C(=O)N1NCC[C@]1(Cl)C(F)F, C12H19ClF2N6O3:

Vibrational wavenumbers, cm⁻¹: 17, 22, 28, 38, 50, 66, 75, 88, 91, 97, 114, 144, 166, 184, 205, 221, 227, 245, 275, 280, 299, 310, 338, 366, 368, 393, 404, 428, 445, 501, 526, 533, 549, 562, 578, 594, 621, 632, 688, 702, 726, 751, 769, 786, 789, 841, 856, 866, 890, 892, 913, 920, 941, 966, 978, 982, 986, 997, 1026, 1030, 1055, 1061, 1071, 1106, 1111, 1112, 1121, 1139, 1148, 1161, 1191, 1198, 1208, 1214, 1224, 1250, 1274, 1275, 1285, 1287, 1314, 1326, 1339, 1351, 1362, 1372, 1384, 1390, 1402, 1407, 1424, 1445, 1461, 1494, 1496, 1496, 1502, 1508, 1516, 1521, 1526, 1561, 1725, 1773, 3055, 3063, 3082, 3084, 3085, 3094, 3134, 3136, 3144, 3144, 3146, 3159, 3197, 3207, 3417, 3521, 3523, 3581, 3615
Zero-point energy: 899.2 kJ/mol
Entropy at 298.15 K (vibrations below 60 cm^-1 counted as 60): 676.6 J/(mol K)
Rotational constants (GHz): 0.634, 0.079, 0.077

C[C@H](NNc1nnc(NO)[nH]1)c1cncnn1, C7H11N9O:

Vibrational wavenumbers, cm⁻¹: 23, 30, 38, 62, 76, 108, 138, 160, 212, 222, 242, 269, 303, 333, 370, 380, 410, 455, 483, 488, 550, 571, 635, 652, 666, 713, 728, 784, 789, 804, 832, 902, 930, 936, 962, 1002, 1020, 1023, 1032, 1043, 1064, 1084, 1092, 1119, 1158, 1160, 1200, 1222, 1236, 1276, 1324, 1364, 1381, 1410, 1411, 1412, 1418, 1446, 1491, 1503, 1505, 1529, 1554, 1563, 1613, 1614, 1647, 3042, 3067, 3121, 3139, 3164, 3215, 3453, 3503, 3509, 3686, 3826
Zero-point energy: 567.6 kJ/mol
Entropy at 298.15 K (vibrations below 60 cm^-1 counted as 60): 529.3 J/(mol K)
Rotational constants (GHz): 1.212, 0.196, 0.179

C[C@](NO)(C(=O)c1ccccc1)C(=O)c1nnsn1, C11H10N4O3S:

Vibrational wavenumbers, cm⁻¹: 11, 30, 44, 73, 96, 117, 142, 154, 161, 199, 210, 223, 244, 293, 310, 328, 338, 395, 411, 424, 440, 505, 513, 553, 564, 599, 623, 663, 679, 701, 720, 765, 799, 811, 836, 869, 873, 886, 942, 964, 977, 995, 1008, 1016, 1018, 1019, 1051, 1069, 1109, 1168, 1177, 1183, 1207, 1230, 1241, 1286, 1332, 1354, 1360, 1362, 1413, 1460, 1481, 1484, 1495, 1499, 1531, 1628, 1647, 1729, 1772, 3062, 3143, 3165, 3186, 3197, 3207, 3216, 3233, 3514, 3840
Zero-point energy: 547.7 kJ/mol
Entropy at 298.15 K (vibrations below 60 cm^-1 counted as 60): 553.9 J/(mol K)
Rotational constants (GHz): 0.488, 0.290, 0.244

C[C@](NO)(c1nc(O)n[nH]1)[C@@H]1COC[C@H]2CCC[C@H]2C1, C13H22N4O3:

Vibrational wavenumbers, cm⁻¹: 35, 43, 53, 61, 99, 142, 165, 186, 190, 214, 225, 234, 257, 274, 293, 302, 332, 341, 352, 370, 375, 401, 416, 436, 471, 492, 538, 556, 607, 619, 629, 636, 706, 747, 772, 778, 790, 827, 854, 864, 884, 888, 919, 937, 963, 973, 993, 994, 1030, 1032, 1034, 1036, 1047, 1076, 1081, 1084, 1129, 1140, 1155, 1166, 1178, 1205, 1209, 1221, 1225, 1247, 1249, 1263, 1292, 1295, 1308, 1315, 1320, 1333, 1341, 1344, 1356, 1360, 1371, 1379, 1395, 1410, 1412, 1419, 1433, 1433, 1481, 1488, 1496, 1498, 1500, 1504, 1511, 1514, 1516, 1519, 1580, 1588, 3000, 3005, 3005, 3020, 3034, 3038, 3047, 3055, 3057, 3063, 3070, 3076, 3084, 3098, 3108, 3110, 3134, 3168, 3478, 3659, 3822, 3826
Zero-point energy: 955.3 kJ/mol
Entropy at 298.15 K (vibrations below 60 cm^-1 counted as 60): 571.1 J/(mol K)
Rotational constants (GHz): 0.641, 0.208, 0.192